# Geometry and vibrations (calculated, isolated molecules, Å, at the energy minimum)

## ClC/C=C\c1cccc(C2CC2)c1, C12H13Cl

Frequencies (harmonic, cm-1): 33, 56, 69, 110, 120, 168, 214, 258, 326, 353, 389, 422, 468, 499, 542, 593, 663, 693, 712, 733, 788, 795, 817, 834, 888, 903, 927, 939, 951, 956, 991, 997, 1014, 1051, 1053, 1078, 1089, 1109, 1133, 1175, 1187, 1192, 1208, 1225, 1256, 1274, 1290, 1312, 1353, 1416, 1440, 1471, 1477, 1497, 1510, 1532, 1628, 1654, 1689, 3100, 3141, 3145, 3150, 3163, 3169, 3174, 3179, 3181, 3182, 3200, 3229, 3242
Zero-point energy: 135.5 kcal/mol
Entropy at 298.15 K (vibrations below 60 cm^-1 counted as 60): 459.7 J/(mol K)
Rotational constants (GHz): 0.832, 0.575, 0.361

26
C12H13Cl
Cl 0.8685 -3.3409 -0.6851
C 1.7934 -1.9588 -1.3876
C 2.7616 -1.3979 -0.4086
C 2.6017 -0.2561 0.2757
C 1.4209 0.6221 0.2728
C 1.5977 2.0096 0.2889
C 0.4953 2.8512 0.2747
C -0.7912 2.3216 0.2622
C -0.9932 0.9419 0.2743
C -2.3715 0.3951 0.2860
C -2.7012 -0.8295 1.1051
C -2.6847 -0.9181 -0.3882
C 0.1245 0.1052 0.2841
H 1.0576 -1.2277 -1.7046
H 2.3029 -2.3691 -2.2537
H 3.6811 -1.9538 -0.2773
H 3.4329 0.0782 0.8864
H 2.5984 2.4209 0.3009
H 0.6353 3.9231 0.2759
H -1.6471 2.9840 0.2561
H -3.1458 1.1479 0.2337
H -3.6548 -0.8521 1.6096
H -1.8844 -1.2857 1.6451
H -3.6282 -1.0001 -0.9055
H -1.8609 -1.4430 -0.8504
H -0.0088 -0.9681 0.3296

## ClCc1cccc(/C=C\C2CC2)c1, C12H13Cl

Frequencies (harmonic, cm-1): 20, 33, 56, 78, 128, 165, 218, 276, 278, 308, 362, 434, 480, 504, 557, 612, 676, 707, 727, 742, 762, 784, 822, 838, 874, 909, 917, 930, 937, 965, 978, 988, 995, 1017, 1052, 1078, 1110, 1143, 1146, 1169, 1186, 1192, 1207, 1224, 1261, 1277, 1295, 1334, 1345, 1354, 1460, 1474, 1475, 1495, 1511, 1525, 1631, 1654, 1690, 3097, 3136, 3143, 3148, 3161, 3162, 3175, 3179, 3182, 3188, 3202, 3230, 3244
Zero-point energy: 135.3 kcal/mol
Entropy at 298.15 K (vibrations below 60 cm^-1 counted as 60): 465.7 J/(mol K)
Rotational constants (GHz): 0.828, 0.486, 0.327

26
C12H13Cl
Cl 2.3998 -1.5659 2.4041
C 1.7034 -2.5438 1.0618
C 0.3073 -2.1133 0.7531
C -0.7804 -2.8053 1.2777
C -2.0742 -2.3912 0.9788
C -2.2815 -1.2815 0.1714
C -1.2011 -0.5582 -0.3468
C -1.4524 0.6095 -1.2049
C -0.7345 1.7421 -1.2492
C 0.4172 2.1010 -0.4049
C 0.8125 3.5525 -0.3130
C 1.6828 2.5987 -1.0704
C 0.0907 -1.0028 -0.0590
H 1.7461 -3.5781 1.3876
H 2.3671 -2.3987 0.2153
H -0.6157 -3.6684 1.9090
H -2.9198 -2.9354 1.3748
H -3.2894 -0.9616 -0.0593
H -2.3226 0.5397 -1.8472
H -1.0429 2.5004 -1.9622
H 0.5571 1.5132 0.4903
H 1.1637 3.9145 0.6407
H 0.2248 4.2575 -0.8824
H 1.6786 2.6575 -2.1485
H 2.6230 2.3044 -0.6296
H 0.9403 -0.4871 -0.4873

## Clc1ccc(-c2cccc(/C=C\Br)c2)cc1, C14H10BrCl

Frequencies (harmonic, cm-1): 23, 39, 51, 64, 109, 152, 187, 211, 262, 277, 334, 388, 416, 421, 472, 484, 486, 515, 574, 608, 641, 672, 704, 712, 723, 740, 769, 814, 843, 849, 899, 926, 931, 947, 969, 986, 995, 1016, 1033, 1066, 1115, 1122, 1125, 1183, 1190, 1201, 1230, 1286, 1303, 1320, 1334, 1350, 1361, 1422, 1469, 1512, 1538, 1610, 1626, 1645, 1653, 1665, 3145, 3178, 3184, 3186, 3190, 3204, 3212, 3212, 3214, 3228
Zero-point energy: 122.3 kcal/mol
Entropy at 298.15 K (vibrations below 60 cm^-1 counted as 60): 504.1 J/(mol K)
Rotational constants (GHz): 0.565, 0.174, 0.135

26
C14H10BrCl
Cl -0.5652 4.2919 3.8627
C -0.2362 2.9866 2.7746
C 0.6683 2.0006 3.1434
C 0.9281 0.9574 2.2648
C 0.2959 0.8855 1.0213
C 0.5796 -0.2244 0.0875
C 1.8680 -0.7509 -0.0295
C 2.1205 -1.8024 -0.9015
C 1.0954 -2.3307 -1.6731
C -0.1955 -1.7995 -1.5944
C -1.2435 -2.3918 -2.4342
C -2.2849 -1.8187 -3.0394
Br -2.7167 0.0150 -3.0167
C -0.4423 -0.7589 -0.6983
C -0.6116 1.8911 0.6782
C -0.8815 2.9405 1.5464
H 1.1523 2.0477 4.1075
H 1.6150 0.1769 2.5618
H 2.6750 -0.3264 0.5515
H 3.1201 -2.2050 -0.9840
H 1.2930 -3.1506 -2.3510
H -1.1402 -3.4540 -2.6313
H -2.9717 -2.3844 -3.6475
H -1.4476 -0.3821 -0.5848
H -1.0976 1.8657 -0.2881
H -1.5766 3.7206 1.2741

## Clc1ccc(/C=C\c2cccc(Cl)c2)cc1, C14H10Cl2

Frequencies (harmonic, cm-1): 22, 25, 49, 90, 139, 169, 195, 227, 283, 319, 330, 379, 416, 418, 440, 459, 496, 516, 586, 620, 640, 685, 694, 720, 753, 760, 805, 816, 842, 856, 905, 916, 934, 969, 985, 989, 993, 1015, 1035, 1102, 1118, 1120, 1123, 1176, 1184, 1198, 1231, 1253, 1291, 1311, 1332, 1336, 1425, 1443, 1455, 1510, 1531, 1609, 1614, 1640, 1644, 1684, 3145, 3164, 3182, 3183, 3196, 3200, 3210, 3213, 3215, 3217
Zero-point energy: 122.6 kcal/mol
Entropy at 298.15 K (vibrations below 60 cm^-1 counted as 60): 490.6 J/(mol K)
Rotational constants (GHz): 0.640, 0.248, 0.199

26
C14H10Cl2
Cl -3.8718 3.3970 -0.2059
C -3.0387 1.8816 -0.1521
C -1.9005 1.6988 -0.9280
C -1.2314 0.4849 -0.8763
C -1.6832 -0.5519 -0.0542
C -1.0017 -1.8552 0.0093
C 0.3187 -2.0993 0.0019
C 1.4206 -1.1223 0.0378
C 2.5725 -1.3549 -0.7169
C 3.6306 -0.4544 -0.6919
C 3.5672 0.6849 0.1003
C 2.4294 0.8977 0.8693
Cl 2.3417 2.3006 1.8808
C 1.3636 0.0127 0.8515
C -2.8471 -0.3495 0.6911
C -3.5234 0.8633 0.6561
H -1.5508 2.4973 -1.5652
H -0.3508 0.3387 -1.4853
H -1.6583 -2.7165 0.0591
H 0.6275 -3.1381 -0.0227
H 2.6321 -2.2416 -1.3335
H 4.5124 -0.6404 -1.2882
H 4.3823 1.3918 0.1347
H 0.4978 0.2034 1.4681
H -3.2228 -1.1481 1.3169
H -4.4159 1.0194 1.2434